## Conformers of CC(C)(CC(=O)c1ccccc1)[C@H](O[C@@H]1CNCN1)C(=O)O (calculated, gas phase, atoms numbered as in the SMILES, hydrogens last, ±0.004 eV)

conformer: shape | ΔE (eV)
1: C1-C2-C4-C5 176°; C2-C4-C5-O6 4°; C4-C5-C7-C8 1°; C1-C2-C13-O14 61°; C2-C13-O14-C15 145°; hydrogen bond O22-H···O14 2.02 Å; hydrogen bond O22-H···N17 2.29 Å | 0.000
2: C1-C2-C4-C5 61°; C2-C4-C5-O6 0°; C4-C5-C7-C8 -178°; C1-C2-C13-O14 175°; C2-C13-O14-C15 155° | 0.076
3: C1-C2-C4-C5 60°; C2-C4-C5-O6 4°; C4-C5-C7-C8 177°; C1-C2-C13-O14 -61°; C2-C13-O14-C15 151° | 0.102
4: C1-C2-C4-C5 -63°; C2-C4-C5-O6 3°; C4-C5-C7-C8 178°; C1-C2-C13-O14 -179°; C2-C13-O14-C15 154° | 0.129
5: C1-C2-C4-C5 60°; C2-C4-C5-O6 4°; C4-C5-C7-C8 177°; C1-C2-C13-O14 -61°; C2-C13-O14-C15 150° | 0.148